Calculated geometry and vibrations (gas phase, Å, at the energy minimum)

C#CC[C@H]1C(=O)N[C@H]1C(F)F, C7H7F2NO:

18
C7H7F2NO
C -1.890 -0.602 -2.473
C -1.055 0.087 -1.944
C -0.032 0.879 -1.261
C 0.893 0.000 -0.433
C 1.850 0.725 0.532
O 2.645 1.617 0.436
N 1.433 -0.056 1.581
C 0.378 -0.734 0.839
C -1.016 -0.416 1.322
F -1.176 0.917 1.511
F -1.197 -1.009 2.535
H -2.627 -1.192 -2.959
H -0.508 1.633 -0.636
H 0.574 1.410 -1.995
H 1.436 -0.687 -1.080
H 1.607 0.013 2.570
H 0.478 -1.819 0.809
H -1.794 -0.765 0.646

Frequencies (harmonic, cm-1): 48, 65, 77, 108, 183, 203, 264, 287, 345, 399, 425, 454, 537, 613, 652, 657, 675, 696, 802, 850, 898, 956, 985, 1002, 1070, 1103, 1153, 1178, 1179, 1201, 1240, 1283, 1323, 1369, 1376, 1394, 1423, 1434, 1489, 1865, 2175, 3069, 3082, 3099, 3118, 3119, 3461, 3625
Zero-point energy: 82.9 kcal/mol
Entropy at 298.15 K (vibrations below 60 cm^-1 counted as 60): 428.8 J/(mol K)
Rotational constants (GHz): 1.218, 1.074, 0.673

C#CC[C@H]1C(=O)N[C@@H]1C(F)F, C7H7F2NO:

18
C7H7F2NO
C -0.844 1.355 2.616
C -0.786 1.506 1.422
C -0.696 1.645 -0.030
C 0.176 0.572 -0.666
C 1.596 0.436 -0.082
O 2.520 1.177 0.096
N 1.389 -0.895 0.195
C -0.016 -0.893 -0.203
C -0.325 -1.882 -1.291
F -0.246 -3.146 -0.800
F -1.600 -1.692 -1.718
H -0.899 1.246 3.670
H -1.696 1.608 -0.461
H -0.272 2.620 -0.273
H 0.181 0.682 -1.750
H 1.894 -1.519 0.803
H -0.722 -1.014 0.618
H 0.346 -1.807 -2.146

Frequencies (harmonic, cm-1): 56, 68, 79, 98, 148, 196, 261, 326, 328, 404, 412, 453, 557, 576, 578, 649, 667, 734, 774, 822, 905, 983, 1017, 1034, 1102, 1117, 1124, 1163, 1178, 1211, 1249, 1284, 1310, 1340, 1369, 1388, 1398, 1463, 1477, 1869, 2181, 3055, 3084, 3093, 3099, 3101, 3463, 3623
Zero-point energy: 82.7 kcal/mol
Entropy at 298.15 K (vibrations below 60 cm^-1 counted as 60): 431.8 J/(mol K)
Rotational constants (GHz): 1.554, 0.774, 0.650